## Deprotonation enthalpies, calculated (isolated molecules, 298.15 K, from a machine-learned potential, ±0.7 kcal/mol)

### O=C(Nc1n[nH]c(CS)n1)c1ncccc1B(O)O

ion formed,atom,deprotonation enthalpy (kcal/mol)
O=C(Nc1n[nH]c(C[S-])n1)c1ncccc1B(O)O,S,330.5
O=C(Nc1n[n-]c(CS)n1)c1ncccc1B(O)O,N,334.4
O=C(Nc1n[nH]c(CS)n1)c1ncccc1B([O-])O,O,357.7

### O=C(Nc1nc(B(O)O)c[nH]1)N1CCC2C(CO)CCCC2C1

ion formed,atom,deprotonation enthalpy (kcal/mol)
O=C([N-]c1nc(B(O)O)c[nH]1)N1CCC2C(CO)CCCC2C1,N,333.8
O=C(Nc1nc(B(O)O)c[n-]1)N1CCC2C(CO)CCCC2C1,N,345.7
O=C(Nc1nc(B(O)O)c[nH]1)N1CCC2C(C[O-])CCCC2C1,O,361.0
O=C(Nc1nc(B([O-])O)c[nH]1)N1CCC2C(CO)CCCC2C1,O,363.2

### O=C(Nc1ncc2nonc2n1)NC1CC(CB(O)O)SCS1

ion formed,atom,deprotonation enthalpy (kcal/mol)
O=C([N-]c1ncc2nonc2n1)NC1CC(CB(O)O)SCS1,N,330.4
O=C([N-]C1CC(CB(O)O)SCS1)Nc1ncc2nonc2n1,N,340.8
O=C(Nc1ncc2nonc2n1)NC1CC(CB([O-])O)SCS1,O,344.8

### O=C(Nc1ncc[nH]1)Nc1cccc2ccccc12

ion formed,atom,deprotonation enthalpy (kcal/mol)
O=C(Nc1ncc[n-]1)Nc1cccc2ccccc12,N,328.6
O=C([N-]c1cccc2ccccc12)Nc1ncc[nH]1,N,331.6
O=C([N-]c1ncc[nH]1)Nc1cccc2ccccc12,N,335.2

### O=C(Nc1nccnc1NC1CCc2[nH]cnc21)c1ncsn1

ion formed,atom,deprotonation enthalpy (kcal/mol)
O=C([N-]c1nccnc1NC1CCc2[nH]cnc21)c1ncsn1,N,338.5
O=C(Nc1nccnc1NC1CCc2[n-]cnc21)c1ncsn1,N,342.4
O=C(Nc1nccnc1[N-]C1CCc2[nH]cnc21)c1ncsn1,N,347.1

### O=C(Nc1nccnn1)c1cccnc1

ion formed,atom,deprotonation enthalpy (kcal/mol)
O=C([N-]c1nccnn1)c1cccnc1,N,333.0

### O=C(Nc1ncco1)C1CCOCC1

ion formed,atom,deprotonation enthalpy (kcal/mol)
O=C([N-]c1ncco1)C1CCOCC1,N,340.1
O=C(Nc1ncco1)[C-]1CCOCC1,C,360.3

### O=C(Nc1ncncc1F)c1nnnc2c1CCC2

ion formed,atom,deprotonation enthalpy (kcal/mol)
O=C([N-]c1ncncc1F)c1nnnc2c1CCC2,N,331.7

### O=C(Nc1ncno1)Nc1ccccc1NCc1ccon1

ion formed,atom,deprotonation enthalpy (kcal/mol)
O=C([N-]c1ncno1)Nc1ccccc1NCc1ccon1,N,321.4
O=C([N-]c1ccccc1NCc1ccon1)Nc1ncno1,N,329.6
O=C(Nc1ncno1)Nc1ccccc1[N-]Cc1ccon1,N,342.9

### O=C(Nc1ncon1)C(F)(CO)Cc1cnncn1

ion formed,atom,deprotonation enthalpy (kcal/mol)
O=C([N-]c1ncon1)C(F)(CO)Cc1cnncn1,N,328.5

### O=C(Nc1ncon1)Nc1nnco1

ion formed,atom,deprotonation enthalpy (kcal/mol)
O=C([N-]c1nnco1)Nc1ncon1,N,326.7
O=C([N-]c1ncon1)Nc1nnco1,N,331.9

### O=C(Nc1nn[nH]n1)c1nccc2nncnc12

ion formed,atom,deprotonation enthalpy (kcal/mol)
O=C(Nc1nn[n-]n1)c1nccc2nncnc12,N,317.6
O=C([N-]c1nn[nH]n1)c1nccc2nncnc12,N,334.1